**Calculated tautomeric equilibria (gas phase, 298.15 K, ±2 kJ/mol)**

tautomer A	tautomer B	ΔH (A to B) (kJ/mol)	ΔG (A to B) (kJ/mol)
OCC(C=C(O)O)CCC(F)(F)F	O=C(O)CC(CO)CCC(F)(F)F	-90.3	-88.9